**Enthalpies of isomers of C14H20N4O2S, calculated (isolated molecules, 298.15 K, ±1.3 kJ/mol)**

| isomer | enthalpy above the lowest of these (kJ/mol) |
| --- | --- |
| CSc1ccccc1C(=O)CN[C@@H]1NN(C)C[C@H]1/C=N\O | 0.0 |
| CSc1ccccc1C(=O)CN[C@@H]1NN(C)C[C@H]1/C=N/O | 6.6 |
| CSc1ccccc1C(=O)CN[C@@H]1NN(C)C[C@@H]1/C=N\O | 8.3 |
| CSc1ccccc1C(=O)CN[C@@H]1NN(C)C[C@@H]1/C=N/O | 9.3 |